Calculated geometry (gas phase, Å, at the energy minimum)

**O[C@@H]1CC[C@@H]2CCCC[C@@H]21, C9H16O**

Rotational constants (GHz): 2.227, 1.127, 0.889

26
O[C@@H]1CC[C@@H]2CCCC[C@@H]21
H 2.4852 1.9163 -1.0726
C 1.3560 0.1847 -1.7078
H -2.1813 -1.8766 -1.0409
H 2.5378 0.3884 0.8166
C 0.1013 -1.0178 0.1192
H -2.7244 -0.2474 1.7239
O -1.9868 -2.3411 -0.2239
H 0.7479 2.1018 -0.9598
H -2.5855 0.1518 0.0262
H 0.8264 -1.8305 0.2087
H 1.3219 0.4923 -2.7538
C -0.9048 0.8980 1.2080
C 0.0712 -0.5465 -1.3333
H -0.9411 1.7150 0.4872
H 2.2045 -0.4984 -1.6035
C -2.0117 -0.1341 0.9099
C 1.5663 1.3936 -0.8036
H -0.0863 -1.4029 -1.9917
C 1.6260 0.9724 0.6619
H 0.6468 -0.3153 2.0591
H -1.1451 -2.0090 1.5509
H -1.0050 1.3456 2.1955
H 1.7034 1.8500 1.3080
H -0.7723 0.1358 -1.4887
C -1.2778 -1.4544 0.6211
C 0.4274 0.1284 1.0834

**O[C@@H]1CC[C@H]2CCCC[C@@H]21, C9H16O**

Rotational constants (GHz): 2.196, 1.127, 0.851

26
O[C@@H]1CC[C@H]2CCCC[C@@H]21
H -0.5935 -1.8482 1.3063
H 0.3920 1.4056 3.0098
H -1.3877 -0.3261 3.1030
C 1.0732 0.4392 -1.6041
H -0.2656 -2.3227 -1.1402
H -2.2385 -1.3249 0.9703
H 1.8742 1.5285 0.9960
H 1.0142 -0.1721 2.5609
C 0.7100 0.1072 -0.1586
H 0.2282 2.0463 0.6239
H 1.1383 -1.3988 -2.7692
C -0.7210 -0.4091 -0.2751
C 0.3444 0.6320 2.2419
H -1.7626 0.9071 1.9131
H 1.3411 -0.7448 0.1333
H -1.5931 -1.5115 -1.9589
O 0.4976 1.6720 -2.0363
C 0.4006 -0.6807 -2.4151
C 0.8412 1.1834 0.9029
H 0.8908 2.3800 -1.5220
H -0.0690 -0.2336 -3.2891
C -1.0792 0.0832 2.1400
C -1.2060 -0.9782 1.0456
H -1.3531 0.4452 -0.5429
H 2.1548 0.4699 -1.7611
C -0.6316 -1.3488 -1.4745

**C=C(C)CC(O)(O)SC, C6H12O2S**

Rotational constants (GHz): 2.453, 0.876, 0.772

21
C=C(C)CC(O)(O)SC
C 0.4137 -2.5557 0.7351
H 1.7707 -0.3203 0.0731
C 0.7353 -0.2019 -0.2425
C 0.0729 0.7836 0.7240
H -1.1634 -1.0223 -1.9583
H -0.1636 0.9080 2.6187
H -0.9455 3.1459 -0.7732
C 0.1347 3.0926 -0.8567
H 0.5462 4.0922 -0.9757
H 0.7284 0.2557 -1.2308
O 0.2863 0.3007 2.0222
H -0.1917 -3.4548 0.6409
S 0.8511 2.4333 0.6576
C -0.9205 -1.7612 -1.2053
O -1.2853 0.9473 0.4547
H 0.4174 2.4942 -1.7201
C 0.0261 -1.5313 -0.2883
H 1.4626 -2.8292 0.6083
H -1.4536 -2.7015 -1.2385
H 0.3086 -2.1517 1.7404
H -1.6302 0.0765 0.2145